Bond strengths of O=C1OC(C(=O)O)CC1CO, calculated (isolated molecules, 298.15 K, machine-learned potential, ±0.02 eV)

bond: radicals formed | bond dissociation enthalpy (eV)
- C-C: O=C1O[CH]CC1CO + O=[C]O | 3.809
- C-O: O=[C]C1CC(CO)C(=O)O1 + hydroxyl radical, [OH] | 4.747
- C-C: O=C1[CH]CC(C(=O)O)O1 + [CH2]O | 3.644
- C-O: [CH2]C1CC(C(=O)O)OC1=O + hydroxyl radical, [OH] | 4.219
- C-H: O=C(O)[C]1CC(CO)C(=O)O1 + hydrogen atom, [H] | 3.870
- O-H: [O]C(=O)C1CC(CO)C(=O)O1 + hydrogen atom, [H] | 4.821
- C-H: O=C1OC(C(=O)O)[CH]C1CO + hydrogen atom, [H] | 4.362
- C-H: O=C1OC(C(=O)O)C[C]1CO + hydrogen atom, [H] | 4.101
- C-H: O=C1OC(C(=O)O)CC1[CH]O + hydrogen atom, [H] | 4.164
- O-H: [O]CC1CC(C(=O)O)OC1=O + hydrogen atom, [H] | 4.648